## Electron affinities of radicals, calculated (isolated molecules, 298.15 K, ±0.6 kcal/mol)

{"radical": "[CH2]C(=O)ON1CCC(O)CC1", "anion": "[CH2-]C(=O)ON1CCC(O)CC1", "electron_affinity_kcal_per_mol": 43.2}
{"radical": "CC(=O)ON1CCC([O])CC1", "anion": "CC(=O)ON1CCC([O-])CC1", "electron_affinity_kcal_per_mol": 55.2}
{"radical": "[CH2]C(=O)ON1CCC([N+](=O)[O-])CC1", "anion": "[CH2-]C(=O)ON1CCC([N+](=O)[O-])CC1", "electron_affinity_kcal_per_mol": 49.5}
{"radical": "CC(C)(C)C1CCN(C([NH])=O)CC1", "anion": "CC(C)(C)C1CCN(C([NH-])=O)CC1", "electron_affinity_kcal_per_mol": 60.8}
{"radical": "CC(C)(C)N1CC[C](C(N)=O)CC1", "anion": "CC(C)(C)N1CC[C-](C(N)=O)CC1", "electron_affinity_kcal_per_mol": 31.6}
{"radical": "CC(C)(C)N1CCC(C([NH])=O)CC1", "anion": "CC(C)(C)N1CCC(C([NH-])=O)CC1", "electron_affinity_kcal_per_mol": 65.4}
{"radical": "CC(C)(C)N1CCC(C[NH])CC1", "anion": "CC(C)(C)N1CCC(C[NH-])CC1", "electron_affinity_kcal_per_mol": 17.8}
{"radical": "CC(C)(C)N1CCC(C[O])CC1", "anion": "CC(C)(C)N1CCC(C[O-])CC1", "electron_affinity_kcal_per_mol": 44.3}